Calculated proton affinities (gas phase, 298.15 K, ±1.8 kJ/mol):

N#CC(N)CC=O

ion formed: atom; proton affinity (kJ/mol)
N#CC([NH3+])CC=O: N; 862
[NH+]#CC(N)CC=O: N; 807

N#CC(N)CO

N#CC([NH3+])CO: N; 855
[NH+]#CC(N)CO: N; 798

C#CC(C)(O)C#N

C#CC(C)(O)C#[NH+]: N; 780
C#CC(C)([OH2+])C#N: O; 716